Calculated tautomeric equilibria (gas phase, 298.15 K, ±0.03 eV)

tautomer A: tautomer B; ΔH (A to B) (eV); ΔG (A to B) (eV)
- C=C(O)Nc1cc2cccc(N)c2[nH]1: CC(=O)Nc1cc2cccc(N)c2[nH]1; -1.163; -1.180
- CC(O)=NC1=Nc2c(N)cccc2C1: CC(=O)Nc1cc2cccc(N)c2[nH]1; -0.276; -0.315
- CC(=O)NC1=Nc2c(N)cccc2C1: CC(=O)Nc1cc2cccc(N)c2[nH]1; -0.042; -0.042
- C=C(O)NC1=Nc2c(N)cccc2C1: CC(=O)Nc1cc2cccc(N)c2[nH]1; -0.898; -0.940
- ON=C(Br)CC(F)(F)F: O=NC(Br)CC(F)(F)F; 0.749; 0.732
- CC(O)=Nc1cccc(OCC(=N)O)c1: CC(=O)Nc1cccc(OCC(N)=O)c1; -0.993; -1.042
- CC(O)=Nc1cccc(OC=C(N)O)c1: CC(=O)Nc1cccc(OCC(N)=O)c1; -1.513; -1.553
- CC(O)=Nc1cccc(OCC(N)=O)c1: CC(=O)Nc1cccc(OCC(N)=O)c1; -0.448; -0.487
- CC(=O)Nc1cccc(OC=C(N)O)c1: CC(=O)Nc1cccc(OCC(N)=O)c1; -1.035; -1.047
- C=C(O)Nc1cnccc1F: CC(=O)Nc1cnccc1F; -1.049; -1.076
- CC(O)=Nc1cnccc1F: CC(=O)Nc1cnccc1F; -0.491; -0.512
- COC1=CSCC1=O: COc1cscc1O; -0.121; -0.107
- CC(O)=NCCCCCF: CC(=O)NCCCCCF; -0.595; -0.584
- C=C(O)NCCCCCF: CC(=O)NCCCCCF; -1.076; -1.094
- C#CC1CCC(OC(=C)O)CC1CC: C#CC1CCC(OC(C)=O)CC1CC; -1.162; -1.189
- COc1ccc(=N)[nH]n1: COc1ccc(N)nn1; -0.366; -0.358